## Tautomeric equilibria (calculated, isolated molecules, 298.15 K, from a machine-learned potential, ±0.5 kcal/mol)

tautomer A           tautomer B           ΔH (A to B) (kcal/mol)  ΔG (A to B) (kcal/mol)  B at equilibrium (%)
COCCC(O)=NC=NC(C)=O  COCCC(=O)N=CNC(C)=O  -10.4                   -10.6                   >99
COCC=C(O)N=CN=C(C)O  COCCC(=O)N=CNC(C)=O  -20.8                   -21.2                   >99
COCC=C(O)NC=NC(C)=O  COCCC(=O)N=CNC(C)=O  -15.2                   -15.8                   >99
C=C(O)NC=NC(=O)CCOC  COCCC(=O)N=CNC(C)=O  -18.7                   -18.8                   >99
C=C(O)OC=NC(=O)CCOC  COCCC(=O)N=COC(C)=O  -21.7                   -22.8                   >99
C=C(O)OC=NC(O)=CCOC  COCCC(=O)N=COC(C)=O  -32.4                   -33.7                   >99
COCC=C(O)N=COC(C)=O  COCCC(=O)N=COC(C)=O  -11.3                   -11.5                   >99
CP(C)C=NC(O)=CC1CC1  CP(C)C=NC(=O)CC1CC1  -11.4                   -12.0                   >99